**Calculated heats of reaction (gas phase, 298.15 K, from a machine-learned potential, ±0.03 eV)**

{"reaction": "CC(C#N)CCC=O + methanol, CO = COC(O)CCC(C)C#N", "type": "addition of methanol to the carbonyl group", "heat_of_reaction_ev": -0.472}
{"reaction": "CC(C#N)CCC=O + hydrogen, [H][H] = CC(C#N)CCCO", "type": "hydrogenation of the C=O bond", "heat_of_reaction_ev": -0.699}
{"reaction": "CC(C#N)CCCN + methane, C = CCC#N + CCCCN", "type": "exchange of groups with methane", "heat_of_reaction_ev": 0.221}
{"reaction": "CC(C#N)CCCN + water, O = CC(CCCN)C(N)=O", "type": "addition of water to the C≡N bond", "heat_of_reaction_ev": -0.712}
{"reaction": "CC(C#N)CCCO + methane, C = CCC(C)C#N + ethanol, CCO", "type": "exchange of groups with methane", "heat_of_reaction_ev": 0.128}
{"reaction": "CC(C#N)CCCO = CC(C#N)CCC=O + hydrogen, [H][H]", "type": "loss of hydrogen from the alcohol", "heat_of_reaction_ev": 0.699}
{"reaction": "CC(C#N)CCCc1ccccc1 + nitric acid, O[N+](=O)[O-] = CC(C#N)CCCc1ccc([N+](=O)[O-])cc1 + water, O", "type": "nitration of the aromatic ring with nitric acid", "heat_of_reaction_ev": -1.330}
{"reaction": "CC(C#N)CCCc1ccccc1 + methane, C = CCC(C)C#N + ethylbenzene, CCc1ccccc1", "type": "exchange of groups with methane", "heat_of_reaction_ev": 0.141}
{"reaction": "CC(C#N)CCF + chlorine, ClCl = CC(C#N)C(Cl)CF + hydrogen chloride, Cl", "type": "chlorination of a saturated carbon", "heat_of_reaction_ev": -1.206}
{"reaction": "CC(C#N)CCF + methane, C = acetonitrile, CC#N + CCCCF", "type": "exchange of groups with methane", "heat_of_reaction_ev": 0.138}
{"reaction": "CC(C#N)CCS + methane, C = hydrogen cyanide, C#N + CC(C)CCS", "type": "exchange of groups with methane", "heat_of_reaction_ev": 0.447}
{"reaction": "CC(C#N)CCS + chlorine, ClCl = CC(C#N)C(Cl)CS + hydrogen chloride, Cl", "type": "chlorination of a saturated carbon", "heat_of_reaction_ev": -1.268}
{"reaction": "CC(C#N)CCS(C)(=O)=O + water, O = CC(CCS(C)(=O)=O)C(N)=O", "type": "addition of water to the C≡N bond", "heat_of_reaction_ev": -0.876}
{"reaction": "CC(C#N)CCS(C)(=O)=O + chlorine, ClCl = CC(C#N)C(Cl)CS(C)(=O)=O + hydrogen chloride, Cl", "type": "chlorination of a saturated carbon", "heat_of_reaction_ev": -1.178}
{"reaction": "CC(C)C(C)CCBr + chlorine, ClCl = CC(CCl)C(C)CCBr + hydrogen chloride, Cl", "type": "chlorination of a saturated carbon", "heat_of_reaction_ev": -1.228}
{"reaction": "CC(C)C(C)CCBr = C=CC(C)C(C)C + hydrogen bromide, Br", "type": "loss of hydrogen bromide", "heat_of_reaction_ev": 0.706}
{"reaction": "CC(C)C(C)CCC#N + methane, C = CC(C)C(C)C + CCC#N", "type": "exchange of groups with methane", "heat_of_reaction_ev": 0.123}
{"reaction": "CC(C)C(C)CCC#N + chlorine, ClCl = CC(C)C(CCl)CCC#N + hydrogen chloride, Cl", "type": "chlorination of a saturated carbon", "heat_of_reaction_ev": -1.268}
{"reaction": "CC(C)C(C)CCC(=O)O = CCC(C)C(C)C + carbon dioxide, O=C=O", "type": "loss of carbon dioxide", "heat_of_reaction_ev": -0.266}
{"reaction": "CC(C)C(C)CCC(=O)O + methanol, CO = COC(=O)CCC(C)C(C)C + water, O", "type": "esterification with methanol", "heat_of_reaction_ev": -0.209}
{"reaction": "CC(C)C(C)CCC(F)(F)F + chlorine, ClCl = CC(CCl)C(C)CCC(F)(F)F + hydrogen chloride, Cl", "type": "chlorination of a saturated carbon", "heat_of_reaction_ev": -1.249}
{"reaction": "CC(C)C(C)CCC(F)(F)F + methane, C = CCC(C)C + CCCC(F)(F)F", "type": "exchange of groups with methane", "heat_of_reaction_ev": 0.111}
{"reaction": "CC(C)C(C)CCC(N)=O + methane, C = isobutane, CC(C)C + CCCCC(N)=O", "type": "exchange of groups with methane", "heat_of_reaction_ev": 0.084}
{"reaction": "CC(C)C(C)CCC(N)=O + methane, C = CCC(C)C + CCCC(N)=O", "type": "exchange of groups with methane", "heat_of_reaction_ev": 0.113}